# Bonds broken and formed (computed, isolated molecules, 298.15 K, bond dissociation enthalpies in kJ/mol, ±2 kJ/mol)

CN(C)c1cccc(Br)n1 + C → CBr + CN(C)c1ccccn1
Broken: Br-C in CN(C)c1cccc(Br)n1 326, C-H in C 438
Formed: Br-C in CBr 294, C-H in CN(C)c1ccccn1 446
ΔH = 764 - 740 = 24 kJ/mol

C=CC(OC=CC1CC1)[N+](=O)[O-] + N → N[N+](=O)[O-] + C=CCOC=CC1CC1
Broken: N-C in C=CC(OC=CC1CC1)[N+](=O)[O-] 184, N-H in N 449
Formed: N-N in N[N+](=O)[O-] 215, C-H in C=CCOC=CC1CC1 344
ΔH = 633 - 559 = 74 kJ/mol